**Bond dissociation enthalpy by substituent, calculated (gas phase, 298.15 K, ±0.02 eV)**

{"substituent": "chloro", "molecule": "CC(=O)c1cccc(Cl)c1", "product": "CC(=O)c1[c]c(Cl)ccc1 + [H]", "bond_dissociation_enthalpy_ev": 4.924}
{"substituent": "aminomethyl", "molecule": "CC(=O)c1cccc(CN)c1", "product": "CC(=O)c1[c]c(CN)ccc1 + [H]", "bond_dissociation_enthalpy_ev": 4.854}
{"substituent": "vinyl", "molecule": "C=Cc1cccc(C(C)=O)c1", "product": "C=Cc1[c]c(C(C)=O)ccc1 + [H]", "bond_dissociation_enthalpy_ev": 4.827}
{"substituent": "nitro", "molecule": "CC(=O)c1cccc([N+](=O)[O-])c1", "product": "CC(=O)c1[c]c([N+](=O)[O-])ccc1 + [H]", "bond_dissociation_enthalpy_ev": 4.973}
{"substituent": "methoxy", "molecule": "COc1cccc(C(C)=O)c1", "product": "COc1[c]c(C(C)=O)ccc1 + [H]", "bond_dissociation_enthalpy_ev": 4.886}
{"substituent": "trifluoromethyl", "molecule": "CC(=O)c1cccc(C(F)(F)F)c1", "product": "CC(=O)c1[c]c(C(F)(F)F)ccc1 + [H]", "bond_dissociation_enthalpy_ev": 4.911}
{"substituent": "hydroxymethyl", "molecule": "CC(=O)c1cccc(CO)c1", "product": "CC(=O)c1[c]c(CO)ccc1 + [H]", "bond_dissociation_enthalpy_ev": 4.872}
{"substituent": "H", "molecule": "CC(=O)c1ccccc1 (acetophenone)", "product": "CC(=O)c1[c]cccc1 + [H]", "bond_dissociation_enthalpy_ev": 4.848}
{"substituent": "carboxy", "molecule": "CC(=O)c1cccc(C(=O)O)c1", "product": "CC(=O)c1[c]c(C(=O)O)ccc1 + [H]", "bond_dissociation_enthalpy_ev": 4.905}
{"substituent": "mercapto", "molecule": "CC(=O)c1cccc(S)c1", "product": "CC(=O)c1[c]c(S)ccc1 + [H]", "bond_dissociation_enthalpy_ev": 4.870}
{"substituent": "amino", "molecule": "CC(=O)c1cccc(N)c1", "product": "CC(=O)c1[c]c(N)ccc1 + [H]", "bond_dissociation_enthalpy_ev": 4.898}
{"substituent": "methylthio", "molecule": "CSc1cccc(C(C)=O)c1", "product": "CSc1[c]c(C(C)=O)ccc1 + [H]", "bond_dissociation_enthalpy_ev": 4.853}
{"substituent": "cyclopropyl", "molecule": "CC(=O)c1cccc(C2CC2)c1", "product": "CC(=O)c1[c]c(C2CC2)ccc1 + [H]", "bond_dissociation_enthalpy_ev": 4.867}
{"substituent": "dimethylamino", "molecule": "CC(=O)c1cccc(N(C)C)c1", "product": "CC(=O)c1[c]c(N(C)C)ccc1 + [H]", "bond_dissociation_enthalpy_ev": 4.813}
{"substituent": "tert-butyl", "molecule": "CC(=O)c1cccc(C(C)(C)C)c1", "product": "CC(=O)c1[c]c(C(C)(C)C)ccc1 + [H]", "bond_dissociation_enthalpy_ev": 4.796}
{"substituent": "fluoro", "molecule": "CC(=O)c1cccc(F)c1", "product": "CC(=O)c1[c]c(F)ccc1 + [H]", "bond_dissociation_enthalpy_ev": 4.966}
{"substituent": "acetamido", "molecule": "CC(=O)Nc1cccc(C(C)=O)c1", "product": "CC(=O)Nc1[c]c(C(C)=O)ccc1 + [H]", "bond_dissociation_enthalpy_ev": 4.870}
{"substituent": "methyl", "molecule": "CC(=O)c1cccc(C)c1", "product": "CC(=O)c1[c]c(C)ccc1 + [H]", "bond_dissociation_enthalpy_ev": 4.847}
{"substituent": "ethyl", "molecule": "CCc1cccc(C(C)=O)c1", "product": "CCc1[c]c(C(C)=O)ccc1 + [H]", "bond_dissociation_enthalpy_ev": 4.845}
{"substituent": "cyano", "molecule": "CC(=O)c1cccc(C#N)c1", "product": "CC(=O)c1[c]c(C#N)ccc1 + [H]", "bond_dissociation_enthalpy_ev": 4.928}

{"substituent": "tert-butyl", "molecule": "CC(C)(C)CC(C)(C)Cl", "product": "C[C](Cl)CC(C)(C)C + [CH3]", "bond_dissociation_enthalpy_ev": 3.578}
{"substituent": "H", "molecule": "CC(C)(C)Cl", "product": "[CH3] + C[C](C)Cl", "bond_dissociation_enthalpy_ev": 3.809}
{"substituent": "benzyl", "molecule": "CC(C)(Cl)CCc1ccccc1", "product": "[CH3] + C[C](Cl)CCc1ccccc1", "bond_dissociation_enthalpy_ev": 3.748}
{"substituent": "formyl", "molecule": "CC(C)(Cl)CC=O", "product": "[CH3] + C[C](Cl)CC=O", "bond_dissociation_enthalpy_ev": 3.796}
{"substituent": "methyl", "molecule": "CCC(C)(C)Cl", "product": "CC[C](C)Cl + [CH3]", "bond_dissociation_enthalpy_ev": 3.796}
{"substituent": "ethyl", "molecule": "CCCC(C)(C)Cl", "product": "CCC[C](C)Cl + [CH3]", "bond_dissociation_enthalpy_ev": 3.784}
{"substituent": "mercapto", "molecule": "CC(C)(Cl)CS", "product": "[CH3] + C[C](Cl)CS", "bond_dissociation_enthalpy_ev": 3.744}
{"substituent": "isopropyl", "molecule": "CC(C)CC(C)(C)Cl", "product": "C[C](Cl)CC(C)C + [CH3]", "bond_dissociation_enthalpy_ev": 3.691}
{"substituent": "fluoro", "molecule": "CC(C)(Cl)CF", "product": "[CH3] + C[C](Cl)CF", "bond_dissociation_enthalpy_ev": 3.855}
{"substituent": "acetamido", "molecule": "CC(=O)NCC(C)(C)Cl", "product": "C[C](Cl)CNC(C)=O + [CH3]", "bond_dissociation_enthalpy_ev": 3.878}
{"substituent": "vinyl", "molecule": "C=CCC(C)(C)Cl", "product": "C=CC[C](C)Cl + [CH3]", "bond_dissociation_enthalpy_ev": 3.814}
{"substituent": "amino", "molecule": "CC(C)(Cl)CN", "product": "[CH3] + C[C](Cl)CN", "bond_dissociation_enthalpy_ev": 3.840}
{"substituent": "cyclopropyl", "molecule": "CC(C)(Cl)CC1CC1", "product": "[CH3] + C[C](Cl)CC1CC1", "bond_dissociation_enthalpy_ev": 3.802}
{"substituent": "methoxy", "molecule": "COCC(C)(C)Cl", "product": "COC[C](C)Cl + [CH3]", "bond_dissociation_enthalpy_ev": 3.853}
{"substituent": "carbamoyl", "molecule": "CC(C)(Cl)CC(N)=O", "product": "[CH3] + C[C](Cl)CC(N)=O", "bond_dissociation_enthalpy_ev": 3.786}
{"substituent": "aminomethyl", "molecule": "CC(C)(Cl)CCN", "product": "[CH3] + C[C](Cl)CCN", "bond_dissociation_enthalpy_ev": 3.747}
{"substituent": "methylsulfonyl", "molecule": "CC(C)(Cl)CS(C)(=O)=O", "product": "[CH3] + C[C](Cl)CS(C)(=O)=O", "bond_dissociation_enthalpy_ev": 3.637}
{"substituent": "nitro", "molecule": "CC(C)(Cl)C[N+](=O)[O-]", "product": "[CH3] + C[C](Cl)C[N+](=O)[O-]", "bond_dissociation_enthalpy_ev": 3.762}
{"substituent": "trifluoromethyl", "molecule": "CC(C)(Cl)CC(F)(F)F", "product": "[CH3] + C[C](Cl)CC(F)(F)F", "bond_dissociation_enthalpy_ev": 3.731}
{"substituent": "bromo", "molecule": "CC(C)(Cl)CBr", "product": "[CH3] + C[C](Cl)CBr", "bond_dissociation_enthalpy_ev": 3.695}